# Conformers (calculated, isolated molecules, atoms numbered as in the SMILES, hydrogens last, from a machine-learned potential, ±0.004 eV)

## O=C[C@H]1CC[C@@H](Sc2nnoc2Cl)C[C@H]2CCCC[C@H]2C1

| conformer | shape | energy above the lowest (eV) |
| --- | --- | --- |
| 1 | O1-C2-C3-C4 -130°; C5-C6-S7-C8 -65°; C6-S7-C8-N9 90°; C14 on C15 axial; C21 on C20 equatorial | 0.000 |
| 2 | O1-C2-C3-C4 -1°; C5-C6-S7-C8 -178°; C6-S7-C8-N9 -91°; C14 on C15 axial; C21 on C20 equatorial | 0.010 |
| 3 | O1-C2-C3-C4 -131°; C5-C6-S7-C8 64°; C6-S7-C8-N9 -91°; C14 on C15 axial; C21 on C20 equatorial | 0.033 |
| 4 | O1-C2-C3-C4 -1°; C5-C6-S7-C8 58°; C6-S7-C8-N9 -90°; C14 on C15 axial; C21 on C20 equatorial | 0.036 |
| 5 | O1-C2-C3-C4 1°; C5-C6-S7-C8 -174°; C6-S7-C8-N9 -96°; C14 on C15 axial; C21 on C20 equatorial | 0.051 |

## O=C[C@H]1CC[C@@H](Sc2nnoc2Cl)C[C@H]2CCCC[C@@H]2C1

| conformer | shape | energy above the lowest (eV) |
| --- | --- | --- |
| 1 | O1-C2-C3-C4 -4°; C5-C6-S7-C8 67°; C6-S7-C8-N9 87°; C14 on C15 equatorial; C21 on C20 equatorial | 0.000 |
| 2 | O1-C2-C3-C4 -3°; C5-C6-S7-C8 -65°; C6-S7-C8-N9 -73°; C14 on C15 equatorial; C21 on C20 equatorial | 0.008 |
| 3 | O1-C2-C3-C4 -1°; C5-C6-S7-C8 -66°; C6-S7-C8-N9 91°; C14 on C15 equatorial; C21 on C20 equatorial | 0.077 |
| 4 | O1-C2-C3-C4 132°; C5-C6-S7-C8 74°; C6-S7-C8-N9 -79°; C14 on C15 equatorial; C21 on C20 equatorial | 0.089 |
| 5 | O1-C2-C3-C4 -164°; C5-C6-S7-C8 -58°; C6-S7-C8-N9 89°; C14 on C15 equatorial; C21 on C20 equatorial | 0.129 |

## O=C[C@H]1CC[C@H]1[C@@H](CNc1nnno1)CC(=O)c1ccccc1

| conformer | shape | energy above the lowest (eV) |
| --- | --- | --- |
| 1 | O1-C2-C3-C4 -89°; C5-C6-C7-C8 172°; C6-C7-C8-N9 73°; C7-C8-N9-C10 -97°; C8-N9-C10-N11 -3°; hydrogen bond N9-H···O17 2.20 Å | 0.000 |
| 2 | O1-C2-C3-C4 -18°; C5-C6-C7-C8 171°; C6-C7-C8-N9 45°; C7-C8-N9-C10 -104°; C8-N9-C10-N11 -9°; hydrogen bond N9-H···O17 1.93 Å | 0.097 |
| 3 | O1-C2-C3-C4 -115°; C5-C6-C7-C8 170°; C6-C7-C8-N9 70°; C7-C8-N9-C10 -99°; C8-N9-C10-N11 6° | 0.160 |
| 4 | O1-C2-C3-C4 180°; C5-C6-C7-C8 -172°; C6-C7-C8-N9 -56°; C7-C8-N9-C10 161°; C8-N9-C10-N11 175°; hydrogen bond N9-H···O1 1.95 Å | 0.166 |
| 5 | O1-C2-C3-C4 -115°; C5-C6-C7-C8 168°; C6-C7-C8-N9 -160°; C7-C8-N9-C10 -131°; C8-N9-C10-N11 176° | 0.223 |

## O=C[C@H]1CC[C@]2(Nc3nccnn3)CC[C@@H]([N+](=O)[O-])[C@H]2[C@H]1NO

| conformer | shape | energy above the lowest (eV) |
| --- | --- | --- |
| 1 | O1-C2-C3-C4 -9°; C5-C6-N7-C8 -68°; C6-N7-C8-N9 -176°; C15-C16-N17-O18 -161°; C20-C21-N22-O23 -141°; C2 on C3 equatorial; N7 on C6 axial; C14 on C6 equatorial; C16 on C20 equatorial; N22 on C21 axial; hydrogen bond O23-H···O18 2.29 Å | 0.000 |
| 2 | O1-C2-C3-C4 6°; C5-C6-N7-C8 -63°; C6-N7-C8-N9 167°; C15-C16-N17-O18 14°; C20-C21-N22-O23 176°; C2 on C3 equatorial; N7 on C6 axial; C14 on C6 equatorial; C16 on C20 equatorial; N22 on C21 axial; hydrogen bond N22-H···O19 2.10 Å | 0.014 |
| 3 | O1-C2-C3-C4 -9°; C5-C6-N7-C8 -65°; C6-N7-C8-N9 0°; C15-C16-N17-O18 19°; C20-C21-N22-O23 -141°; C2 on C3 equatorial; N7 on C6 axial; C14 on C6 equatorial; C16 on C20 equatorial; N22 on C21 axial; hydrogen bond O23-H···O19 2.29 Å | 0.049 |

## O=C[C@H]1CC[C@]2(Nc3nccnn3)CC[C@@H]([N+](=O)[O-])[C@H]2[C@@H]1NO

| conformer | shape | energy above the lowest (eV) |
| --- | --- | --- |
| 1 | O1-C2-C3-C4 -125°; C5-C6-N7-C8 -69°; C6-N7-C8-N9 -171°; C15-C16-N17-O18 -104°; C20-C21-N22-O23 -70°; C2 on C3 equatorial; N7 on C6 axial; C14 on C6 equatorial; C16 on C20 equatorial; N22 on C21 equatorial; hydrogen bond N7-H···O19 2.00 Å; hydrogen bond N22-H···O1 2.28 Å | 0.000 |
| 2 | O1-C2-C3-C4 -125°; C5-C6-N7-C8 -69°; C6-N7-C8-N9 11°; C15-C16-N17-O18 74°; C20-C21-N22-O23 -70°; C2 on C3 equatorial; N7 on C6 axial; C14 on C6 equatorial; C16 on C20 equatorial; N22 on C21 equatorial; hydrogen bond N7-H···O18 2.00 Å; hydrogen bond N22-H···O1 2.27 Å | 0.050 |
| 3 | O1-C2-C3-C4 94°; C5-C6-N7-C8 -69°; C6-N7-C8-N9 -171°; C15-C16-N17-O18 -91°; C20-C21-N22-O23 53°; C2 on C3 equatorial; N7 on C6 axial; C14 on C6 equatorial; C16 on C20 equatorial; N22 on C21 equatorial; hydrogen bond N7-H···O19 1.95 Å | 0.110 |
| 4 | O1-C2-C3-C4 -55°; C5-C6-N7-C8 -69°; C6-N7-C8-N9 -171°; C15-C16-N17-O18 -103°; C20-C21-N22-O23 -172°; C2 on C3 equatorial; N7 on C6 axial; C14 on C6 equatorial; C16 on C20 equatorial; N22 on C21 equatorial; hydrogen bond N7-H···O19 2.01 Å | 0.157 |

## O=C[C@H]1CC[C@]2(Nc3nccnn3)CC[C@@H]([N+](=O)[O-])[C@@H]2[C@H]1NO

| conformer | shape | energy above the lowest (eV) |
| --- | --- | --- |
| 1 | O1-C2-C3-C4 -5°; C5-C6-N7-C8 -62°; C6-N7-C8-N9 166°; C15-C16-N17-O18 -142°; C20-C21-N22-O23 -78°; C2 on C3 equatorial; N7 on C6 axial; C14 on C6 equatorial; C16 on C20 axial; N22 on C21 axial | 0.000 |
| 2 | O1-C2-C3-C4 -126°; C5-C6-N7-C8 -68°; C6-N7-C8-N9 10°; C15-C16-N17-O18 90°; C20-C21-N22-O23 -178°; C2 on C3 axial; N7 on C6 equatorial; C14 on C6 axial; C16 on C20 equatorial; N22 on C21 equatorial; hydrogen bond N7-H···O18 2.10 Å; hydrogen bond N22-H···O1 2.21 Å | 0.011 |
| 3 | O1-C2-C3-C4 -16°; C5-C6-N7-C8 -61°; C6-N7-C8-N9 167°; C15-C16-N17-O18 39°; C20-C21-N22-O23 61°; C2 on C3 equatorial; N7 on C6 axial; C14 on C6 equatorial; C16 on C20 axial; N22 on C21 axial; hydrogen bond N7-H···O23 1.91 Å | 0.044 |
| 4 | O1-C2-C3-C4 -35°; C5-C6-N7-C8 -64°; C6-N7-C8-N9 -16°; C15-C16-N17-O18 -2°; C20-C21-N22-O23 67°; hydrogen bond N7-H···O1 2.02 Å | 0.091 |